Computed positions (Å), relaxed molecules. Atoms in no particular order

atom x y z
C1 0.413 -0.722 1.387
H2 -3.079 0.181 -0.745
H3 -0.287 1.420 -0.326
H4 -0.693 0.693 -2.665
C5 2.530 -0.387 0.178
C6 -2.259 0.795 -1.088
H7 1.367 1.159 0.977
N8 -0.793 -0.159 2.017
C9 -1.170 0.129 -1.879
H10 0.627 -1.734 1.706
H11 -2.523 1.810 -1.340
C12 -0.805 -0.506 0.581
H13 3.866 -1.233 -1.446
C14 -0.913 0.549 -0.459
H15 -1.412 -1.381 0.371
C16 3.239 -0.839 -0.686
H17 -0.681 0.848 2.100
C18 1.646 0.134 1.220
H19 2.188 0.172 2.166
H20 -1.262 -0.930 -2.069

SMILES: C#CC[C@H]1N[C@H]1C1CC1


atom x y z
C1 1.262 2.388 -4.628
H2 0.317 1.510 -0.020
H3 -1.942 -0.547 0.321
H4 -1.835 1.120 2.662
O5 -1.475 0.280 2.954
C6 1.055 1.194 -2.537
H7 -2.087 -2.188 2.898
H8 0.637 -2.039 0.338
C9 -0.289 1.547 -2.483
H10 -0.283 -1.266 4.477
C11 -0.512 -0.133 1.982
H12 0.385 0.497 2.067
H13 -0.963 -3.518 2.595
C14 0.476 -1.563 3.756
H15 1.866 2.716 -5.462
C16 -0.868 2.302 -3.498
H17 1.315 -0.870 3.837
H18 -0.540 3.305 -5.356
H19 0.835 -2.559 4.018
C20 -0.089 2.718 -4.569
H21 2.871 1.354 -3.658
C22 -1.070 0.028 0.603
C23 -0.552 0.905 -0.252
C24 -0.087 -1.567 2.335
C25 1.826 1.627 -3.614
H26 -1.646 -2.626 1.241
H27 1.350 -3.010 1.630
H28 -1.917 2.552 -3.430
C29 -1.272 -2.527 2.261
H30 1.861 -1.337 1.402
O31 -1.123 1.145 -1.470
H32 1.490 0.575 -1.766
C33 1.003 -2.011 1.364

SMILES: CC(C)(C)[C@H](O)/C=C/Oc1ccccc1


atom x y z
O1 -1.991 1.897 1.858
H2 1.528 1.048 -4.470
C3 -2.527 -0.188 0.749
H4 -0.374 1.827 4.051
C5 0.363 0.014 -1.486
C6 1.466 0.491 -3.547
H7 -0.336 1.480 -2.872
H8 1.221 -1.483 -0.224
O9 0.101 -1.050 2.085
C10 -1.844 0.713 1.742
S11 -0.717 -0.181 2.882
C12 0.421 0.739 -2.662
H13 0.945 0.631 4.246
H14 -2.912 -1.079 1.242
O15 -0.655 0.320 -0.576
C16 -1.583 -0.640 -0.349
C17 2.341 -1.187 -2.055
H18 3.084 -1.935 -1.820
C19 1.307 -0.946 -1.158
O20 -1.551 -0.727 3.912
H21 0.822 1.584 2.735
H22 3.229 -0.667 -3.938
C23 2.422 -0.472 -3.245
C24 0.270 1.115 3.544
H25 -3.350 0.367 0.299
O26 -1.675 -1.670 -0.943

SMILES: CS(=O)(=O)C(=O)CC(=O)Oc1ccccc1


atom x y z
H1 -2.325 -2.515 2.810
C2 -1.550 -1.937 2.322
H3 -1.664 2.100 1.866
H4 0.409 3.697 -1.970
N5 -0.150 -3.915 2.206
C6 -0.345 -2.552 1.978
C7 -0.662 2.317 0.056
H8 1.589 -2.240 1.097
H9 0.817 -4.187 2.280
C10 0.421 -0.444 1.072
H11 1.216 0.133 0.622
C12 0.527 2.623 -2.065
H13 -2.697 -0.137 2.325
H14 2.222 2.643 -3.359
C15 0.641 -1.785 1.355
C16 -1.061 1.594 1.121
C17 1.549 -0.480 -3.443
C18 0.047 1.819 -1.108
H19 1.664 -1.535 -3.493
C20 -0.790 0.178 1.393
H21 -0.694 -4.290 2.964
C22 1.416 0.717 -3.395
C23 1.241 2.164 -3.307
H24 0.694 2.510 -4.189
H25 0.167 0.749 -1.217
H26 -0.921 3.370 0.040
C27 -1.759 -0.595 2.043

SMILES: C#CC/C=C/C=C\c1ccc(N)cc1


atom x y z
C1 -2.062 1.187 0.140
H2 1.032 -3.970 0.193
C3 0.167 2.120 -1.219
C4 -2.181 2.296 -0.680
C5 -1.061 2.767 -1.367
C6 -0.804 -0.647 1.171
H7 2.146 -2.948 2.017
C8 0.277 1.011 -0.395
C9 -0.840 0.519 0.297
H10 -1.719 -0.873 1.703
O11 1.447 -1.377 0.878
H12 1.032 2.494 -1.746
H13 2.065 -3.283 -0.880
H14 1.232 0.524 -0.281
C15 -1.173 3.914 -2.220
N16 1.964 -3.599 0.073
H17 -2.931 0.826 0.672
H18 -3.129 2.800 -0.791
C19 0.209 -1.494 1.407
H20 3.272 -2.212 0.853
N21 -1.268 4.840 -2.910
C22 2.256 -2.565 1.002
H23 0.068 -2.330 2.085

SMILES: N#Cc1ccc(/C=C\OCN)cc1


atom x y z
N1 -2.442 0.758 -1.415
H2 0.438 1.377 0.145
F3 2.243 -0.408 -0.029
N4 -1.821 0.505 -0.505
C5 0.156 0.428 0.604
F6 0.726 -1.861 0.459
N7 -1.281 0.189 0.566
F8 0.594 -0.754 -1.383
H9 0.453 0.435 1.648
C10 0.933 -0.669 -0.091

SMILES: [N-]=[N+]=NCC(F)(F)F